Enthalpies of isomers of C7H10N2O, computed (gas phase, 298.15 K, ±0.8 kJ/mol)

| isomer | relative enthalpy (kJ/mol) |
| --- | --- |
| N#C[C@@H]1CCC[C@H]1C(N)=O | 0 |
| N#C[C@@H]1CCC[C@@H]1C(N)=O | 5 |